# Proton affinities, computed (gas phase, 298.15 K, machine-learned potential, ±0.6 kcal/mol)

## CC(=O)OC(N)C(=O)NCc1ccccc1

ion formed: atom; proton affinity (kcal/mol)
- CC(=O)OC(N)C(=[OH+])NCc1ccccc1: O; 223.1
- CC(=O)OC([NH3+])C(=O)NCc1ccccc1: N; 219.9

## COP(=O)(CC(=O)CC(C)(C)C)OC

- COP(=[OH+])(CC(=O)CC(C)(C)C)OC: O; 219.9

## O=C(C=CO)CS

- OC=CC(=[OH+])CS: O; 200.9